Calculated positions (bohr) and forces (hartree/bohr, ±0.00018), one bond to hydrogen stretched or pressed. Atoms in the order of the SMILES, hydrogens last

molecule                     bond    relaxed length (bohr)  length (bohr)  force on H, away from its neighbour (hartree/bohr)  energy above the relaxed shape (hartree)
COC(=O)C/N=C(\CC#N)OC        C1–H14  2.049                  1.803          0.1278                                              0.0137
C/C(=C\C1CC1)[Si](C)(C)C     C4–H15  2.038                  1.795          0.1299                                              0.0139
CC(=O)/C=C\C=C\c1ccc(C)cc1   C4–H18  2.046                  2.659          -0.0912                                             0.0377
C=C(C)/C=C/[C@@H](O)NC(C)=O  C4–H17  2.046                  1.881          0.0762                                              0.0058
CN(/C=C\C1CCC1)C[S@@](C)=O   C4–H17  2.049                  1.887          0.0735                                              0.0055
N#CCC[C@@](N)(C#N)CC#N       C3–H12  2.056                  2.469          -0.0770                                             0.0194

# COC(=O)C/N=C(\CC#N)OC

Positions:
C1 -3.371 -4.855 -4.360
O2 -3.172 -3.949 -1.814
C3 -1.425 -2.158 -1.473
O4 -0.056 -1.385 -3.117
C5 -1.485 -1.186 1.222
N6 0.939 -0.232 2.032
C7 1.630 1.947 1.338
C8 0.212 3.845 -0.274
C9 -1.982 4.879 1.051
N10 -3.731 5.669 2.095
O11 3.880 2.897 2.008
C12 5.419 1.279 3.527
H13 -3.864 -3.316 -5.626
H14 -4.675 -6.099 -4.327
H15 -1.591 -5.681 -4.960
H16 -2.046 -2.733 2.449
H17 -3.004 0.222 1.307
H18 -0.405 2.930 -2.009
H19 1.486 5.382 -0.759
H20 7.130 2.347 3.886
H21 4.456 0.818 5.281
H22 5.833 -0.460 2.514

Forces:
C1 0.0883 0.0840 -0.0031
O2 0.0011 0.0012 0.0001
C3 -0.0005 -0.0002 0.0014
O4 0.0004 0.0004 -0.0005
C5 -0.0002 0.0007 -0.0006
N6 -0.0003 -0.0006 0.0002
C7 0.0003 0.0004 -0.0002
C8 0.0000 0.0001 0.0005
C9 0.0002 0.0000 -0.0002
N10 -0.0001 -0.0001 0.0001
O11 -0.0002 0.0001 0.0000
C12 0.0005 0.0003 -0.0005
H13 0.0015 0.0011 -0.0001
H14 -0.0925 -0.0881 0.0027
H15 0.0014 0.0014 -0.0002
H16 0.0001 -0.0002 0.0002
H17 0.0003 -0.0003 0.0000
H18 0.0000 -0.0001 -0.0002
H19 0.0000 0.0000 0.0000
H20 -0.0002 -0.0003 0.0001
H21 -0.0002 0.0000 0.0003
H22 0.0000 -0.0001 0.0001

# C/C(=C\C1CC1)[Si](C)(C)C

Positions:
C1 3.093 -2.403 -0.709
C2 0.867 -0.692 -0.199
C3 -1.042 -0.378 -1.848
C4 -1.364 -1.558 -4.350
C5 -2.616 -0.020 -6.406
C6 -4.016 -2.170 -5.217
Si7 0.850 1.050 2.870
C8 3.782 3.015 3.104
C9 0.834 -1.270 5.539
C10 -1.994 3.130 3.116
H11 3.415 -3.677 0.881
H12 2.854 -3.557 -2.393
H13 4.819 -1.296 -0.944
H14 -2.572 0.899 -1.338
H15 -0.084 -2.689 -4.901
H16 -3.189 1.877 -5.919
H17 -1.927 -0.252 -8.311
H18 -5.534 -1.721 -3.928
H19 -4.284 -3.869 -6.310
H20 5.477 1.848 2.971
H21 3.860 4.416 1.594
H22 3.854 4.017 4.906
H23 -0.856 -2.449 5.488
H24 2.475 -2.516 5.468
H25 0.875 -0.297 7.357
H26 -2.046 4.533 1.607
H27 -3.739 2.037 3.035
H28 -1.972 4.140 4.912

Forces:
C1 -0.0002 0.0005 0.0000
C2 -0.0007 0.0002 -0.0003
C3 -0.0012 0.0015 0.0013
C4 -0.0895 0.0791 0.0384
C5 -0.0012 0.0001 0.0009
C6 -0.0006 0.0019 0.0004
Si7 -0.0001 0.0002 -0.0001
C8 0.0000 0.0001 0.0003
C9 0.0000 -0.0002 0.0003
C10 0.0005 -0.0002 -0.0002
H11 0.0001 -0.0001 -0.0001
H12 -0.0001 -0.0003 -0.0007
H13 0.0000 -0.0002 0.0000
H14 0.0002 0.0000 0.0002
H15 0.0928 -0.0819 -0.0395
H16 -0.0001 -0.0001 -0.0001
H17 0.0003 -0.0001 -0.0001
H18 0.0002 -0.0001 -0.0003
H19 0.0002 -0.0004 -0.0002
H20 -0.0001 0.0001 0.0000
H21 0.0000 0.0000 -0.0001
H22 0.0001 -0.0001 -0.0002
H23 0.0001 0.0001 -0.0001
H24 -0.0001 0.0000 -0.0001
H25 0.0000 0.0000 -0.0001
H26 0.0000 0.0001 0.0000
H27 -0.0003 -0.0001 0.0000
H28 0.0000 0.0001 0.0002

# CC(=O)/C=C\C=C\c1ccc(C)cc1

Positions:
C1 -9.760 -1.531 -4.267
C2 -7.199 -1.171 -3.064
O3 -5.471 -0.181 -4.218
C4 -6.979 -2.101 -0.437
C5 -4.897 -1.985 1.038
C6 -2.465 -0.939 0.393
C7 -0.549 -0.973 2.074
C8 1.993 0.013 1.678
C9 2.723 1.260 -0.542
C10 5.167 2.147 -0.831
C11 6.978 1.833 1.067
C12 9.610 2.841 0.742
C13 6.255 0.597 3.275
C14 3.802 -0.292 3.577
H15 -11.205 -0.586 -3.143
H16 -10.236 -3.536 -4.313
H17 -9.747 -0.772 -6.172
H18 -9.172 -3.207 0.581
H19 -5.052 -2.762 2.930
H20 -2.245 -0.143 -1.473
H21 -0.894 -1.820 3.912
H22 1.374 1.538 -2.048
H23 5.690 3.101 -2.563
H24 10.923 1.920 2.028
H25 9.672 4.867 1.121
H26 10.280 2.551 -1.183
H27 7.621 0.326 4.772
H28 3.279 -1.252 5.308

Forces:
C1 0.0004 0.0000 -0.0008
C2 -0.0089 -0.0022 -0.0015
O3 0.0011 -0.0007 0.0028
C4 -0.0622 -0.0326 0.0317
C5 -0.0064 -0.0036 0.0040
C6 0.0008 0.0010 -0.0019
C7 -0.0013 -0.0005 0.0002
C8 0.0008 0.0003 0.0001
C9 0.0001 -0.0002 0.0005
C10 0.0004 0.0002 -0.0002
C11 -0.0003 -0.0005 0.0007
C12 0.0004 0.0004 -0.0004
C13 -0.0005 0.0004 -0.0007
C14 -0.0001 -0.0003 0.0001
H15 0.0001 -0.0001 0.0002
H16 0.0001 0.0004 0.0003
H17 0.0002 0.0000 0.0001
H18 0.0752 0.0379 -0.0349
H19 0.0003 0.0002 -0.0003
H20 0.0000 -0.0001 0.0004
H21 0.0002 0.0000 0.0001
H22 -0.0003 0.0000 -0.0004
H23 0.0000 0.0000 -0.0001
H24 -0.0001 0.0000 0.0001
H25 -0.0001 -0.0003 0.0000
H26 -0.0001 0.0000 0.0002
H27 0.0001 -0.0001 0.0001
H28 0.0000 0.0001 -0.0003

# C=C(C)/C=C/[C@@H](O)NC(C)=O

Positions:
C1 6.924 -2.407 1.682
C2 5.334 -0.887 0.424
C3 6.202 1.562 -0.712
C4 2.684 -1.618 0.151
C5 0.937 -0.245 -1.050
C6 -1.767 -1.025 -1.297
O7 -2.160 -3.381 -0.149
N8 -3.358 0.926 -0.192
C9 -5.910 0.650 -0.312
C10 -7.471 2.595 1.056
O11 -6.870 -1.087 -1.496
H12 8.892 -1.920 1.923
H13 6.274 -4.167 2.491
H14 5.157 3.153 0.081
H15 8.204 1.859 -0.358
H16 5.891 1.578 -2.749
H17 2.167 -3.257 0.915
H18 1.408 1.544 -1.927
H19 -2.299 -1.135 -3.290
H20 -3.888 -3.813 -0.532
H21 -2.613 2.048 1.146
H22 -6.328 4.012 2.011
H23 -8.695 3.521 -0.310
H24 -8.667 1.636 2.424

Forces:
C1 -0.0004 -0.0002 0.0001
C2 0.0000 0.0020 -0.0011
C3 -0.0001 -0.0004 0.0008
C4 0.0202 0.0634 -0.0294
C5 0.0000 0.0019 -0.0011
C6 0.0005 -0.0002 0.0004
O7 0.0010 0.0003 0.0002
N8 -0.0007 -0.0001 -0.0003
C9 -0.0002 -0.0006 -0.0004
C10 0.0002 0.0005 0.0001
O11 0.0002 0.0004 0.0002
H12 0.0001 -0.0001 0.0000
H13 0.0001 -0.0001 0.0000
H14 0.0002 -0.0002 -0.0001
H15 0.0000 0.0001 0.0000
H16 0.0000 0.0000 -0.0004
H17 -0.0206 -0.0665 0.0310
H18 -0.0002 0.0000 0.0000
H19 -0.0001 0.0001 -0.0002
H20 -0.0004 -0.0003 -0.0001
H21 0.0003 0.0003 0.0003
H22 -0.0002 -0.0003 -0.0001
H23 0.0000 -0.0001 0.0000
H24 0.0000 -0.0001 0.0001

# CN(/C=C\C1CCC1)C[S@@](C)=O

Positions:
C1 -0.231 0.841 -6.425
N2 -0.768 0.997 -3.734
C3 0.229 3.042 -2.439
C4 0.806 3.367 0.019
C5 0.779 1.577 2.195
C6 2.348 2.293 4.559
C7 0.270 1.095 6.215
C8 -1.559 1.421 3.969
C9 -1.401 -1.292 -2.487
S10 1.263 -3.514 -2.143
C11 -0.465 -5.686 -0.179
O12 1.558 -4.738 -4.652
H13 -0.466 2.705 -7.259
H14 -1.566 -0.456 -7.301
H15 1.671 0.153 -6.822
H16 0.477 4.655 -3.674
H17 1.317 5.131 0.453
H18 1.327 -0.328 1.628
H19 2.385 4.341 4.791
H20 4.263 1.561 4.693
H21 0.662 -0.893 6.579
H22 -0.206 2.018 7.987
H23 -2.957 -0.052 3.613
H24 -2.518 3.243 4.040
H25 -2.175 -0.909 -0.621
H26 -2.752 -2.364 -3.622
H27 -0.841 -4.813 1.648
H28 0.721 -7.344 0.061
H29 -2.214 -6.204 -1.133

Forces:
C1 -0.0006 -0.0008 -0.0001
N2 0.0001 -0.0002 -0.0002
C3 -0.0004 -0.0020 0.0007
C4 -0.0196 -0.0653 -0.0174
C5 -0.0001 -0.0021 -0.0001
C6 -0.0004 0.0005 -0.0004
C7 0.0001 0.0001 0.0000
C8 -0.0001 0.0001 -0.0001
C9 0.0008 0.0007 -0.0002
S10 -0.0002 -0.0001 -0.0002
C11 0.0002 -0.0001 -0.0002
O12 0.0000 0.0000 0.0002
H13 0.0000 0.0004 -0.0001
H14 0.0003 0.0003 0.0001
H15 0.0002 -0.0001 0.0000
H16 0.0001 0.0003 0.0000
H17 0.0201 0.0686 0.0170
H18 -0.0001 0.0000 0.0003
H19 0.0000 0.0000 0.0002
H20 0.0003 -0.0001 0.0001
H21 0.0000 -0.0003 0.0000
H22 0.0000 0.0000 0.0000
H23 0.0000 -0.0001 0.0000
H24 0.0001 -0.0001 0.0000
H25 -0.0002 0.0001 0.0003
H26 -0.0004 -0.0002 -0.0001
H27 -0.0001 0.0000 0.0001
H28 0.0000 0.0001 0.0000
H29 -0.0002 0.0000 0.0001

# N#CCC[C@@](N)(C#N)CC#N

Positions:
N1 -2.080 -5.613 -2.982
C2 -1.849 -4.608 -1.055
C3 -1.495 -3.250 1.327
C4 0.629 -1.288 1.229
C5 0.233 0.917 -0.620
N6 0.758 0.126 -3.199
C7 -2.366 1.927 -0.306
N8 -4.417 2.659 -0.108
C9 2.143 3.035 -0.034
C10 1.884 4.054 2.520
N11 1.667 4.786 4.565
H12 -0.976 -4.909 3.081
H13 -3.281 -2.355 1.832
H14 0.816 -0.513 3.129
H15 2.413 -2.181 0.714
H16 -0.280 -1.402 -3.699
H17 0.339 1.525 -4.432
H18 4.031 2.251 -0.273
H19 1.917 4.565 -1.394

Forces:
N1 -0.0001 0.0003 -0.0003
C2 0.0013 -0.0015 0.0046
C3 0.0146 -0.0442 0.0459
C4 0.0013 -0.0028 0.0028
C5 -0.0013 0.0001 -0.0007
N6 -0.0001 -0.0008 0.0002
C7 -0.0001 -0.0001 0.0001
N8 0.0002 -0.0001 -0.0001
C9 0.0006 0.0002 0.0007
C10 0.0001 -0.0006 -0.0014
N11 -0.0001 0.0005 0.0012
H12 -0.0167 0.0512 -0.0550
H13 0.0009 -0.0027 0.0027
H14 0.0000 -0.0001 -0.0004
H15 -0.0003 0.0002 0.0001
H16 0.0002 0.0003 0.0000
H17 -0.0001 0.0004 -0.0002
H18 -0.0002 0.0000 0.0000
H19 -0.0002 -0.0002 -0.0001